## Effects of one substituent, calculated (gas phase, 298.15 K, from a machine-learned potential, ±0.02 eV)

### Deprotonation enthalpy

substituent	molecule	product	deprotonation enthalpy (eV)
methylsulfonyl	CC(=O)CSC(=O)CS(C)(=O)=O	CC(=O)[CH-]SC(=O)CS(C)(=O)=O	14.713
cyanomethyl	CC(=O)CSC(=O)CCC#N	CC(=O)[CH-]SC(=O)CCC#N	14.887
methylsulfinyl	CC(=O)CSC(=O)CS(C)=O	CC(=O)[CH-]SC(=O)CS(C)=O	14.762
H	CC(=O)CSC(C)=O	CC(=O)[CH-]SC(C)=O	15.278
nitro	CC(=O)CSC(=O)C[N+](=O)[O-]	CC(=O)[CH-]SC(=O)C[N+](=O)[O-]	14.800
4-methylphenyl	CC(=O)CSC(=O)Cc1ccc(C)cc1	CC(=O)[CH-]SC(=O)Cc1ccc(C)cc1	15.103

### Proton affinity

substituent	molecule	product	proton affinity (eV)
4-pyridyl	NC(Cc1ccco1)c1ccncc1	[NH3+]C(Cc1ccco1)c1ccncc1	9.579
H	NCCc1ccco1	[NH3+]CCc1ccco1	9.692
benzyl	NC(Cc1ccccc1)Cc1ccco1	[NH3+]C(Cc1ccccc1)Cc1ccco1	9.997
cyanomethyl	N#CCC(N)Cc1ccco1	N#CCC([NH3+])Cc1ccco1	9.437
hydroxy	NC(O)Cc1ccco1	[NH3+]C(O)Cc1ccco1	9.501
dimethylamino	CN(C)C(N)Cc1ccco1	CN(C)C([NH3+])Cc1ccco1	9.841

substituent	molecule	product	proton affinity (eV)
hydroxy	O=P(O)(O)Oc1cccc(O)c1	O=P(O)([OH2+])Oc1cccc(O)c1	7.414
fluoromethyl	O=P(O)(O)Oc1cccc(CF)c1	O=P(O)([OH2+])Oc1cccc(CF)c1	7.384
methoxymethyl	COCc1cccc(OP(=O)(O)O)c1	COCc1cccc(OP(=O)(O)[OH2+])c1	7.581
allyl	C=CCc1cccc(OP(=O)(O)O)c1	C=CCc1cccc(OP(=O)(O)[OH2+])c1	7.524
methoxycarbonyl	COC(=O)c1cccc(OP(=O)(O)O)c1	COC(=O)c1cccc(OP(=O)(O)[OH2+])c1	7.448
chloromethyl	O=P(O)(O)Oc1cccc(CCl)c1	O=P(O)([OH2+])Oc1cccc(CCl)c1	7.374
2-furyl	O=P(O)(O)Oc1cccc(-c2ccco2)c1	O=P(O)([OH2+])Oc1cccc(-c2ccco2)c1	7.462
dihydroxyboryl	O=P(O)(O)Oc1cccc(B(O)O)c1	O=P(O)([OH2+])Oc1cccc(B(O)O)c1	7.511
4-pyridyl	O=P(O)(O)Oc1cccc(-c2ccncc2)c1	O=P(O)([OH2+])Oc1cccc(-c2ccncc2)c1	7.317
methylthio	CSc1cccc(OP(=O)(O)O)c1	CSc1cccc(OP(=O)(O)[OH2+])c1	7.483
aminomethyl	NCc1cccc(OP(=O)(O)O)c1	NCc1cccc(OP(=O)(O)[OH2+])c1	7.574
benzyl	O=P(O)(O)Oc1cccc(Cc2ccccc2)c1	O=P(O)([OH2+])Oc1cccc(Cc2ccccc2)c1	7.858
phenyl	O=P(O)(O)Oc1cccc(-c2ccccc2)c1	O=P(O)([OH2+])Oc1cccc(-c2ccccc2)c1	7.536
oxiranyl	O=P(O)(O)Oc1cccc(C2CO2)c1	O=P(O)([OH2+])Oc1cccc(C2CO2)c1	7.397
4-chlorophenyl	O=P(O)(O)Oc1cccc(-c2ccc(Cl)cc2)c1	O=P(O)([OH2+])Oc1cccc(-c2ccc(Cl)cc2)c1	7.456
tert-butyl	CC(C)(C)c1cccc(OP(=O)(O)O)c1	CC(C)(C)c1cccc(OP(=O)(O)[OH2+])c1	7.574
methylsulfinyl	CS(=O)c1cccc(OP(=O)(O)O)c1	CS(=O)c1cccc(OP(=O)(O)[OH2+])c1	7.398
cyano	N#Cc1cccc(OP(=O)(O)O)c1	N#Cc1cccc(OP(=O)(O)[OH2+])c1	7.115
H	O=P(O)(O)Oc1ccccc1	O=P(O)([OH2+])Oc1ccccc1	7.448
trifluoromethoxy	O=P(O)(O)Oc1cccc(OC(F)(F)F)c1	O=P(O)([OH2+])Oc1cccc(OC(F)(F)F)c1	7.249
trifluoromethyl	O=P(O)(O)Oc1cccc(C(F)(F)F)c1	O=P(O)([OH2+])Oc1cccc(C(F)(F)F)c1	7.186
ethynyl	C#Cc1cccc(OP(=O)(O)O)c1	C#Cc1cccc(OP(=O)(O)[OH2+])c1	7.336
trimethylsilyl	C[Si](C)(C)c1cccc(OP(=O)(O)O)c1	C[Si](C)(C)c1cccc(OP(=O)(O)[OH2+])c1	7.579
carboxy	O=C(O)c1cccc(OP(=O)(O)O)c1	O=C(O)c1cccc(OP(=O)(O)[OH2+])c1	7.305
vinyl	C=Cc1cccc(OP(=O)(O)O)c1	C=Cc1cccc(OP(=O)(O)[OH2+])c1	7.398
methyl	Cc1cccc(OP(=O)(O)O)c1	Cc1cccc(OP(=O)(O)[OH2+])c1	7.532
dimethylamino	CN(C)c1cccc(OP(=O)(O)O)c1	CN(C)c1cccc(OP(=O)(O)[OH2+])c1	7.842
silyl	O=P(O)(O)Oc1cccc([SiH3])c1	O=P(O)([OH2+])Oc1cccc([SiH3])c1	7.380
isopropyl	CC(C)c1cccc(OP(=O)(O)O)c1	CC(C)c1cccc(OP(=O)(O)[OH2+])c1	7.467
cyclobutyl	O=P(O)(O)Oc1cccc(C2CCC2)c1	O=P(O)([OH2+])Oc1cccc(C2CCC2)c1	7.461
nitro	O=[N+]([O-])c1cccc(OP(=O)(O)O)c1	O=[N+]([O-])c1cccc(OP(=O)(O)[OH2+])c1	7.121
propargyl	C#CCc1cccc(OP(=O)(O)O)c1	C#CCc1cccc(OP(=O)(O)[OH2+])c1	7.524
cyclopropyl	O=P(O)(O)Oc1cccc(C2CC2)c1	O=P(O)([OH2+])Oc1cccc(C2CC2)c1	7.571
phenoxy	O=P(O)(O)Oc1cccc(Oc2ccccc2)c1	O=P(O)([OH2+])Oc1cccc(Oc2ccccc2)c1	7.452
amino	Nc1cccc(OP(=O)(O)O)c1	Nc1cccc(OP(=O)(O)[OH2+])c1	7.506
isopropenyl	C=C(C)c1cccc(OP(=O)(O)O)c1	C=C(C)c1cccc(OP(=O)(O)[OH2+])c1	7.523
2-thienyl	O=P(O)(O)Oc1cccc(-c2cccs2)c1	O=P(O)([OH2+])Oc1cccc(-c2cccs2)c1	7.529
hydroxymethyl	O=P(O)(O)Oc1cccc(CO)c1	O=P(O)([OH2+])Oc1cccc(CO)c1	7.556
4-fluorophenyl	O=P(O)(O)Oc1cccc(-c2ccc(F)cc2)c1	O=P(O)([OH2+])Oc1cccc(-c2ccc(F)cc2)c1	7.486
carbamoyl	NC(=O)c1cccc(OP(=O)(O)O)c1	NC(=O)c1cccc(OP(=O)(O)[OH2+])c1	7.398